Bonds broken and formed, calculated (isolated molecules, 298.15 K, bond dissociation enthalpies in kJ/mol, ±2 kJ/mol)

N#Cc1cccc(CCO)c1 + water (O) → N#Cc1cccc(CO)c1 + methanol (CO)
Broken: C-C in N#Cc1cccc(CCO)c1 316.3, O-H in water (O) 496.4
Formed: C-O in N#Cc1cccc(CO)c1 340.2, C-H in methanol (CO) 401.6
ΔH = 812.7 - 741.8 = 70.9 kJ/mol